**Conformers, calculated (isolated molecules, atoms numbered as in the SMILES, hydrogens last, from a machine-learned potential, ±0.1 kcal/mol)**

**C#CC[C@H]1N[C@H]1N**

| conformer | shape | relative energy (kcal/mol) |
| --- | --- | --- |
| 1 | C2-C3-C4-N5 -153°; N5-C6-N7-H14 134° | 0.00 |
| 2 | C2-C3-C4-N5 88°; N5-C6-N7-H14 -88° | 0.24 |
| 3 | C2-C3-C4-N5 -161°; N5-C6-N7-H14 39° | 0.30 |
| 4 | C2-C3-C4-N5 85°; N5-C6-N7-H14 141° | 0.97 |
| 5 | C2-C3-C4-N5 76°; N5-C6-N7-H14 157° | 1.11 |

**C#CC[C@H]1N[C@@H]1N**

| conformer | shape | relative energy (kcal/mol) |
| --- | --- | --- |
| 1 | C2-C3-C4-N5 -39°; N5-C6-N7-H14 -36° | 0.00 |
| 2 | C2-C3-C4-N5 -157°; N5-C6-N7-H14 -148° | 0.31 |
| 3 | C2-C3-C4-N5 85°; N5-C6-N7-H14 -150° | 1.20 |
| 4 | C2-C3-C4-N5 75°; N5-C6-N7-H14 -37° | 1.47 |
| 5 | C2-C3-C4-N5 -160°; N5-C6-N7-H14 73° | 1.89 |